# Heats of reaction, computed (gas phase, 298.15 K, machine-learned potential, ±0.04 eV)

{"reaction": "Cc1ncccc1NO + ClCl -> Cc1nccc(Cl)c1NO + Cl", "type": "chlorination of the aromatic ring", "delta_h_ev": -1.202}
{"reaction": "Cc1ncccc1NO + ClCl -> ONc1cccnc1CCl + Cl", "type": "chlorination of a saturated carbon", "delta_h_ev": -1.219}
{"reaction": "Cc1ncccc1NO + O[N+](=O)[O-] -> Cc1nc([N+](=O)[O-])ccc1NO + O", "type": "nitration of the aromatic ring with nitric acid", "delta_h_ev": -1.310}
{"reaction": "Cc1ncccc1NO + ClCl -> Cc1ncc(Cl)cc1NO + Cl", "type": "chlorination of the aromatic ring", "delta_h_ev": -1.248}
{"reaction": "Cc1ncccc1NO + O[N+](=O)[O-] -> Cc1nccc([N+](=O)[O-])c1NO + O", "type": "nitration of the aromatic ring with nitric acid", "delta_h_ev": -1.102}
{"reaction": "COc1coc(CCCc2cnsc2)c1 + ClCl -> COc1coc(CC(Cl)Cc2cnsc2)c1 + Cl", "type": "chlorination of a saturated carbon", "delta_h_ev": -1.312}
{"reaction": "COc1coc(CCCc2cnsc2)c1 + C -> CCCc1cc(OC)co1 + Cc1cnsc1", "type": "exchange of groups with methane", "delta_h_ev": 0.181}
{"reaction": "COc1coc(CCCc2cnsc2)c1 + C -> CCCc1cnsc1 + COc1coc(C)c1", "type": "exchange of groups with methane", "delta_h_ev": 0.169}
{"reaction": "COc1coc(CCCc2cnsc2)c1 + ClCl -> COc1coc(CCCc2csnc2Cl)c1 + Cl", "type": "chlorination of the aromatic ring", "delta_h_ev": -1.309}
{"reaction": "COc1coc(CCCc2cnsc2)c1 + O[N+](=O)[O-] -> COc1coc(CCCc2csnc2[N+](=O)[O-])c1 + O", "type": "nitration of the aromatic ring with nitric acid", "delta_h_ev": -1.115}
{"reaction": "COc1coc(CCCc2cnsc2)c1 + O[N+](=O)[O-] -> COc1cc(CCCc2cnsc2)oc1[N+](=O)[O-] + O", "type": "nitration of the aromatic ring with nitric acid", "delta_h_ev": -1.146}
{"reaction": "COc1coc(CCCc2cnsc2)c1 + ClCl -> ClCOc1coc(CCCc2cnsc2)c1 + Cl", "type": "chlorination of a saturated carbon", "delta_h_ev": -1.272}
{"reaction": "COc1coc(CCCc2cnsc2)c1 + ClCl -> COc1cc(CCCc2cnsc2)oc1Cl + Cl", "type": "chlorination of the aromatic ring", "delta_h_ev": -1.093}
{"reaction": "O=CCC(=O)c1cccc(-c2ccccc2)c1 + [H][H] -> O=C(CCO)c1cccc(-c2ccccc2)c1", "type": "hydrogenation of the C=O bond", "delta_h_ev": -0.885}
{"reaction": "O=CCC(=O)c1cccc(-c2ccccc2)c1 + CO -> COC(O)CC(=O)c1cccc(-c2ccccc2)c1", "type": "addition of methanol to the carbonyl group", "delta_h_ev": -0.607}
{"reaction": "O=CCC(=O)c1cccc(-c2ccccc2)c1 + ClCl -> O=CC(Cl)C(=O)c1cccc(-c2ccccc2)c1 + Cl", "type": "chlorination of a saturated carbon", "delta_h_ev": -1.059}
{"reaction": "O=CCC(=O)c1cccc(-c2ccccc2)c1 + CO -> COC(O)(CC=O)c1cccc(-c2ccccc2)c1", "type": "addition of methanol to the carbonyl group", "delta_h_ev": -0.438}
{"reaction": "O=CCC(=O)c1cccc(-c2ccccc2)c1 + C#N -> N#CC(O)CC(=O)c1cccc(-c2ccccc2)c1", "type": "addition of hydrogen cyanide to the carbonyl group", "delta_h_ev": -0.678}
{"reaction": "O=CCC(=O)c1cccc(-c2ccccc2)c1 + O[N+](=O)[O-] -> O=CCC(=O)c1ccc([N+](=O)[O-])c(-c2ccccc2)c1 + O", "type": "nitration of the aromatic ring with nitric acid", "delta_h_ev": -1.062}
{"reaction": "O=CCC(=O)c1cccc(-c2ccccc2)c1 + O[N+](=O)[O-] -> O=CCC(=O)c1cc(-c2ccccc2)ccc1[N+](=O)[O-] + O", "type": "nitration of the aromatic ring with nitric acid", "delta_h_ev": -1.059}
{"reaction": "O=CCC(=O)c1cccc(-c2ccccc2)c1 + C#N -> N#CC(O)(CC=O)c1cccc(-c2ccccc2)c1", "type": "addition of hydrogen cyanide to the carbonyl group", "delta_h_ev": -0.407}